**Conformers (calculated, isolated molecules, atoms numbered as in the SMILES, hydrogens last, machine-learned potential, ±0.4 kJ/mol)**

CO[C@H]1CC[C@@H](N)C1:

conformer: shape | energy above the lowest (kJ/mol)
1: C1-O2-C3-C4 76°; C5-C6-N7-H18 -176° | 0.00
2: C1-O2-C3-C4 172°; C5-C6-N7-H18 55° | 0.66
3: C1-O2-C3-C4 173°; C5-C6-N7-H18 -179° | 1.90
4: C1-O2-C3-C4 72°; C5-C6-N7-H18 63° | 3.10
5: C1-O2-C3-C4 72°; C5-C6-N7-H18 178° | 3.90

C=CO[C@H](/C=C\[C@H]1CO1)OC(F)(F)F:

1: C1-C2-O3-C4 -171°; C2-O3-C4-C5 -170°; O3-C4-C5-C6 134°; C5-C6-C7-C8 -91°; O3-C4-O10-C11 -139° | 0.00
2: C1-C2-O3-C4 -173°; C2-O3-C4-C5 -169°; O3-C4-C5-C6 131°; C5-C6-C7-C8 -86°; O3-C4-O10-C11 -138° | 0.01
3: C1-C2-O3-C4 -165°; C2-O3-C4-C5 53°; O3-C4-C5-C6 77°; C5-C6-C7-C8 -61°; O3-C4-O10-C11 -72° | 2.77
4: C1-C2-O3-C4 1°; C2-O3-C4-C5 -92°; O3-C4-C5-C6 138°; C5-C6-C7-C8 -93°; O3-C4-O10-C11 -95° | 2.86
5: C1-C2-O3-C4 10°; C2-O3-C4-C5 -82°; O3-C4-C5-C6 -17°; C5-C6-C7-C8 127°; O3-C4-O10-C11 -92° | 7.23